Computed positions (Å), relaxed molecules. Atoms in no particular order

Positions:
C1 0.34 -2.48 -0.33
H2 -0.58 1.93 3.89
C3 0.38 -2.17 -1.81
P4 0.76 1.23 0.75
H5 1.32 -2.85 -0.02
H6 -0.38 -3.29 -0.19
H7 0.47 2.58 -1.57
H8 -0.44 1.14 -2.07
O9 -0.60 1.62 -0.06
O10 0.99 -0.32 0.38
C11 -0.07 -1.28 0.48
H12 0.35 2.98 2.81
C13 -0.45 2.01 -1.43
H14 -1.32 2.55 2.41
H15 1.11 -2.79 -3.41
O16 0.05 1.02 2.19
C17 -0.40 2.19 2.86
O18 1.17 -3.04 -2.47
H19 -0.99 -0.85 0.10
O20 -0.23 -1.30 -2.36
H21 -1.30 2.65 -1.67
H22 -0.20 -1.55 1.53

Bonds of each atom but hydrogen, with their lengths:
C1: C3 1.51, H5 1.09, H6 1.09, C11 1.50
C3: C1 1.51, O18 1.35, O20 1.20
P4: O9 1.63, O10 1.61, O16 1.62
O9: P4 1.63, C13 1.43
O10: P4 1.61, C11 1.43
C11: C1 1.50, O10 1.43, H19 1.08, H22 1.09
C13: H7 1.09, H8 1.08, O9 1.43, H21 1.09
O16: P4 1.62, C17 1.42
C17: H2 1.08, H12 1.09, H14 1.09, O16 1.42
O18: C3 1.35, H15 0.97
O20: C3 1.20

Double bond: C3=O20

SMILES: COP(OC)OCCC(=O)O

Atoms in the order of the SMILES: C17, O16, P4, O9, C13, O10, C11, C1, C3, O20, O18

---

Positions:
O1 1.30 2.47 -1.03
C2 -1.02 -1.53 1.24
H3 -1.02 -0.75 2.00
H4 -3.08 -3.61 4.78
C5 0.70 0.27 -1.62
C6 -2.64 -3.35 3.84
C7 -2.15 -3.05 2.78
H8 -0.45 -2.00 -0.79
C9 1.87 3.61 -1.47
H10 1.69 1.64 -2.92
C11 1.25 1.44 -1.96
H12 0.69 -0.50 -2.38
C13 0.11 -0.02 -0.33
H14 -1.57 -3.50 0.77
H15 0.12 0.76 0.42
F16 1.83 4.48 -0.48
C17 -0.44 -1.22 -0.03
F18 3.14 3.43 -1.84
F19 1.23 4.13 -2.52
C20 -1.57 -2.73 1.53

Bonds of each atom but hydrogen, with their lengths:
O1: C9 1.35, C11 1.39
C2: H3 1.09, C17 1.43, C20 1.35
C5: C11 1.34, H12 1.08, C13 1.45
C6: H4 1.07, C7 1.21
C7: C6 1.21, C20 1.41
C9: O1 1.35, F16 1.32, F18 1.33, F19 1.34
C11: O1 1.39, C5 1.34, H10 1.07
C13: C5 1.45, H15 1.08, C17 1.35
F16: C9 1.32
C17: C2 1.43, H8 1.09, C13 1.35
F18: C9 1.33
F19: C9 1.34
C20: C2 1.35, C7 1.41, H14 1.08

Double bonds: C2=C20, C5=C11, C13=C17
Triple bond: C6#C7

C20=C2 E: C7 and C17 on opposite sides
C17=C13 E: C2 and C5 on opposite sides
C5=C11 Z: C13 and O1 on the same side

SMILES: C#C/C=C/C=C/C=C\OC(F)(F)F

Atoms in the order of the SMILES: C6, C7, C20, C2, C17, C13, C5, C11, O1, C9, F18, F16, F19